Computed enthalpies of isomers (gas phase, 298.15 K):

C4H7F3O3 (±0.02 eV):

isomer	ΔH relative to the lowest isomer listed (eV)
COCOCOC(F)(F)F	1.009
OCCOCOC(F)(F)F	0.745
CO[C@H](O)COC(F)(F)F	0.621
OCC(CO)OC(F)(F)F	0.519
OC[C@H](O)COC(F)(F)F	0.426
CO[C@](C)(O)OC(F)(F)F	0.154
C[C@H](O)[C@@H](O)OC(F)(F)F	0.000

C12H13BrClF3N2O2 (±0.013 eV):

isomer	ΔH relative to the lowest isomer listed (eV)
O[C@H](c1cc([C@@H](Br)OC(F)(F)F)ncc1Cl)[C@H]1CCCN1	0.057
O[C@H](c1cc([C@H](Br)OC(F)(F)F)ncc1Cl)[C@H]1CCCN1	0.011
O[C@H](c1cc([C@H](Br)OC(F)(F)F)ncc1Cl)[C@@H]1CCCN1	0.006
O[C@H](c1cc([C@@H](Br)OC(F)(F)F)ncc1Cl)[C@@H]1CCCN1	0.000

C18H32O2S (±0.013 eV):

isomer	ΔH relative to the lowest isomer listed (eV)
CO[C@H](C[C@]12CCCC[C@H]1OCCC2)[C@H](S)C1CCCC1	0.152
CO[C@H](C[C@]12CCCC[C@H]1OCCC2)[C@@H](S)C1CCCC1	0.080
CO[C@H](C[C@]12CCCC[C@@H]1OCCC2)[C@@H](S)C1CCCC1	0.048
CO[C@H](C[C@]12CCCC[C@@H]1OCCC2)[C@H](S)C1CCCC1	0.000

C6H9ClO2 (±0.008 eV):

isomer	ΔH relative to the lowest isomer listed (eV)
O=C(/C=C\CCl)CCO	0.064
O=C(/C=C/CCl)CCO	0.000

C7H13NO2 (±0.009 eV):

isomer	ΔH relative to the lowest isomer listed (eV)
N[C@@H]1CC[C@H](C(=O)O)CC1	0.040
N[C@@H]1CC[C@@H](C(=O)O)CC1	0.000

C6H4N6OS (±0.03 eV):

isomer	ΔH relative to the lowest isomer listed (eV)
C(=N\[C@H]1Oc2nnsc21)/c1nnc[nH]1	3.604
O=C(Cc1nnns1)c1nccnn1	2.401
O=C(Nc1nnns1)c1ccnnc1	1.654
O=C(Nc1nnns1)c1cnccn1	0.609
O=C(Nc1ccncn1)c1nnsn1	0.000

C12H13NO4 (±0.03 eV):

isomer	ΔH relative to the lowest isomer listed (eV)
C=C[C@H](OC/C=C/[N+](=O)[O-])Oc1ccccc1	5.350
COC(=O)[C@H]1CC[C@@H]1c1ccc([N+](=O)[O-])cc1	3.832
COc1ccc(COC(=O)OCCC#N)cc1	1.228
COc1ccc([C@](O)(C#N)CCC(=O)O)cc1	0.891
COC(=O)C(=O)CCC(=O)c1ccc(N)cc1	0.685
C=C[C@H](OC(=O)CC(=O)O)c1ccc(N)cc1	0.436
CC(=O)NCC(=O)c1cccc(OC(C)=O)c1	0.004
CC(=O)Nc1cccc(C(=O)COC(C)=O)c1	0.000

C10H10F3NO (±0.011 eV):

isomer	ΔH relative to the lowest isomer listed (eV)
NC[C@H]1O[C@H]1c1ccc(C(F)(F)F)cc1	0.064
NC[C@H]1O[C@@H]1c1ccc(C(F)(F)F)cc1	0.000